Calculated bonds broken and formed (gas phase, 298.15 K, bond dissociation enthalpies in kJ/mol, ±1.9 kJ/mol)

FC1CC1Br + C -> CC1CC1F + Br
Broken: C-Br in FC1CC1Br 319, C-H in C 438
Formed: C-C in CC1CC1F 412, Br-H in Br 365
ΔH = 757 - 777 = -20 kJ/mol

NC(=O)CPO + CCl -> CCPO + NC(=O)Cl
Broken: C-C in NC(=O)CPO 366, C-Cl in CCl 350
Formed: C-C in CCPO 356, C-Cl in NC(=O)Cl 353
ΔH = 716 - 709 = 7 kJ/mol

NC(=S)CC(F)(F)F + OO -> NO + OC(=S)CC(F)(F)F
Broken: N-C in NC(=S)CC(F)(F)F 413, O-O in OO 210
Formed: N-O in NO 266, C-O in OC(=S)CC(F)(F)F 431
ΔH = 623 - 697 = -74 kJ/mol

NC1CCCO1 + BrBr -> NBr + BrC1CCCO1
Broken: N-C in NC1CCCO1 366, Br-Br in BrBr 192
Formed: N-Br in NBr 218, C-Br in BrC1CCCO1 291
ΔH = 558 - 509 = 49 kJ/mol